**Bonds broken and formed (calculated, isolated molecules, 298.15 K, bond dissociation enthalpies in kJ/mol, ±2 kJ/mol)**

Cc1cccc(S(=O)(=O)NC[N+](=O)[O-])c1 + N (ammonia) → Cc1cccc(S(N)(=O)=O)c1 + NC[N+](=O)[O-]: ΔH 14 kJ/mol
  broken: S-N in Cc1cccc(S(=O)(=O)NC[N+](=O)[O-])c1 309, N-H in N (ammonia) 449
  formed: S-N in Cc1cccc(S(N)(=O)=O)c1 319, N-H in NC[N+](=O)[O-] 425

C1CCSCC1 + CCl (chloromethane) → CC1CCSCC1 + Cl (hydrogen chloride): ΔH -40 kJ/mol
  broken: C-H in C1CCSCC1 415, C-Cl in CCl (chloromethane) 350
  formed: C-C in CC1CCSCC1 374, H-Cl in Cl (hydrogen chloride) 431